Computed reaction enthalpies from bond strengths (isolated molecules, 298.15 K, bond dissociation enthalpies in kJ/mol, machine-learned potential, ±2 kJ/mol):

Nc1nccc(O)n1 + hydrogen, [H][H] → water, O + Nc1ncccn1
Broken: O-C in Nc1nccc(O)n1 485.4, H-H in hydrogen, [H][H] 435.4
Formed: O-H in water, O 496.4, C-H in Nc1ncccn1 445.2
ΔH = 920.8 - 941.6 = -20.8 kJ/mol

C=CCOCC=CCC(=O)O + hydrogen fluoride, F → O=C(O)CC=CF + C=CCOC
Broken: C-C in C=CCOCC=CCC(=O)O 414.2, F-H in hydrogen fluoride, F 570.3
Formed: C-F in O=C(O)CC=CF 520.5, C-H in C=CCOC 402.9
ΔH = 984.5 - 923.4 = 61.1 kJ/mol